Computed reaction enthalpies from bond strengths (isolated molecules, 298.15 K, bond dissociation enthalpies in kJ/mol, ±2 kJ/mol)

CC(=O)NCC=CC(C)(C)C + Br (hydrogen bromide) → CC(=O)Br + CC(C)(C)C=CCN
Broken: C-N in CC(=O)NCC=CC(C)(C)C 405, Br-H in Br (hydrogen bromide) 365
Formed: C-Br in CC(=O)Br 290, N-H in CC(C)(C)C=CCN 420
ΔH = 770 - 710 = 60 kJ/mol

CC(=O)NCC=CC1CC1 + [H][H] (hydrogen) → NCC=CC1CC1 + CC=O (acetaldehyde)
Broken: N-C in CC(=O)NCC=CC1CC1 407, H-H in [H][H] (hydrogen) 435
Formed: N-H in NCC=CC1CC1 422, C-H in CC=O (acetaldehyde) 373
ΔH = 842 - 795 = 47 kJ/mol

CC(=O)NCC=CCl + CCl (chloromethane) → C (methane) + O=C(CCl)NCC=CCl
Broken: H-C in CC(=O)NCC=CCl 412, C-Cl in CCl (chloromethane) 350
Formed: H-C in C (methane) 438, C-Cl in O=C(CCl)NCC=CCl 335
ΔH = 762 - 773 = -11 kJ/mol

CC(=O)NCC=CO + O (water) → CC(=O)NO + CC=CO
Broken: N-C in CC(=O)NCC=CO 356, O-H in O (water) 496
Formed: N-O in CC(=O)NO 294, C-H in CC=CO 357
ΔH = 852 - 651 = 201 kJ/mol

CC(=O)NCC=C[N+](=O)[O-] + BrBr (bromine) → O=[N+]([O-])C=CBr + CC(=O)NCBr
Broken: C-C in CC(=O)NCC=C[N+](=O)[O-] 407, Br-Br in BrBr (bromine) 192
Formed: C-Br in O=[N+]([O-])C=CBr 335, C-Br in CC(=O)NCBr 270
ΔH = 599 - 605 = -6 kJ/mol